Conformers (computed, gas phase, atoms numbered as in the SMILES, hydrogens last, ±0.1 kcal/mol)

C#CCC(=O)/C=C/N(C)C:

conformer  shape                                                   ΔE (kcal/mol)
1          C2-C3-C4-O5 167°; C3-C4-C6-C7 -177°; C6-C7-N8-C9 -171°  0.00
2          C2-C3-C4-O5 116°; C3-C4-C6-C7 0°; C6-C7-N8-C9 161°      1.23
3          C2-C3-C4-O5 4°; C3-C4-C6-C7 178°; C6-C7-N8-C9 6°        1.40
4          C2-C3-C4-O5 0°; C3-C4-C6-C7 0°; C6-C7-N8-C9 7°          2.89

C#CCC(=O)/C=C\N(C)C:

conformer  shape                                                 ΔE (kcal/mol)
1          C2-C3-C4-O5 145°; C3-C4-C6-C7 176°; C6-C7-N8-C9 -17°  0.00
2          C2-C3-C4-O5 156°; C3-C4-C6-C7 176°; C6-C7-N8-C9 167°  0.00
3          C2-C3-C4-O5 -53°; C3-C4-C6-C7 -34°; C6-C7-N8-C9 177°  4.87

C#CCC(=O)/C=C\NC(C)=O:

conformer  shape                                                                                                       ΔE (kcal/mol)
1          C2-C3-C4-O5 147°; C3-C4-C6-C7 -176°; C6-C7-N8-C9 179°; C7-N8-C9-C10 179°; hydrogen bond N8-H···O5 1.92 Å    0.00
2          C2-C3-C4-O5 151°; C3-C4-C6-C7 -177°; C6-C7-N8-C9 -180°; C7-N8-C9-C10 -177°; hydrogen bond N8-H···O5 1.91 Å  0.03
3          C2-C3-C4-O5 0°; C3-C4-C6-C7 180°; C6-C7-N8-C9 -180°; C7-N8-C9-C10 -179°; hydrogen bond N8-H···O5 1.93 Å     1.00
4          C2-C3-C4-O5 153°; C3-C4-C6-C7 -177°; C6-C7-N8-C9 180°; C7-N8-C9-C10 0°; hydrogen bond N8-H···O5 1.95 Å      3.04

C#CCC(=O)/C=C/OC:

conformer  shape                                                  ΔE (kcal/mol)
1          C2-C3-C4-O5 144°; C3-C4-C6-C7 -177°; C6-C7-O8-C9 0°    0.00
2          C2-C3-C4-O5 116°; C3-C4-C6-C7 -1°; C6-C7-O8-C9 0°      0.58
3          C2-C3-C4-O5 0°; C3-C4-C6-C7 180°; C6-C7-O8-C9 0°       1.40
4          C2-C3-C4-O5 0°; C3-C4-C6-C7 0°; C6-C7-O8-C9 0°         1.90
5          C2-C3-C4-O5 137°; C3-C4-C6-C7 -177°; C6-C7-O8-C9 177°  2.11

C#CCC(=O)/C=C/[S@@](C)=O:

conformer  shape                                                   ΔE (kcal/mol)
1          C2-C3-C4-O5 -133°; C3-C4-C6-C7 179°; C6-C7-S8-C9 -119°  0.00
2          C2-C3-C4-O5 130°; C3-C4-C6-C7 -178°; C6-C7-S8-C9 -120°  0.05
3          C2-C3-C4-O5 118°; C3-C4-C6-C7 1°; C6-C7-S8-C9 -118°     0.60
4          C2-C3-C4-O5 -1°; C3-C4-C6-C7 -180°; C6-C7-S8-C9 -120°   0.69
5          C2-C3-C4-O5 132°; C3-C4-C6-C7 -176°; C6-C7-S8-C9 116°   2.72

C#CCC(=O)/C=C/c1ccc([N+](=O)[O-])cc1:

conformer  shape                                                                         ΔE (kcal/mol)
1          C2-C3-C4-O5 138°; C3-C4-C6-C7 -178°; C6-C7-C8-C9 -178°; C10-C11-N12-O13 180°  0.00
2          C2-C3-C4-O5 135°; C3-C4-C6-C7 -180°; C6-C7-C8-C9 -8°; C10-C11-N12-O13 -1°     0.04
3          C2-C3-C4-O5 -115°; C3-C4-C6-C7 0°; C6-C7-C8-C9 -7°; C10-C11-N12-O13 0°        0.40